**Vibrations (computed, gas phase, harmonic)**

FC(F)(F)[C@H]1CC[C@H](Cc2ccccc2)CC1, C14H17F3:

Harmonic vibrations (cm^-1): 30, 35, 45, 73, 90, 144, 192, 204, 230, 248, 302, 332, 352, 400, 411, 417, 456, 462, 478, 556, 567, 575, 598, 629, 706, 712, 757, 799, 807, 828, 847, 859, 901, 919, 929, 940, 986, 987, 1001, 1005, 1019, 1048, 1050, 1080, 1084, 1097, 1121, 1131, 1154, 1163, 1173, 1199, 1206, 1220, 1235, 1250, 1283, 1291, 1303, 1317, 1333, 1337, 1348, 1358, 1370, 1374, 1384, 1394, 1409, 1432, 1485, 1487, 1493, 1497, 1500, 1512, 1533, 1632, 1654, 2993, 3006, 3013, 3023, 3034, 3039, 3047, 3067, 3073, 3083, 3098, 3101, 3166, 3170, 3186, 3195, 3207
Zero-point energy: 749.2 kJ/mol
Entropy at 298.15 K (vibrations below 60 cm^-1 counted as 60): 513.8 J/(mol K)
Rotational constants (GHz): 1.225, 0.179, 0.172

FC(F)(F)[C@H]1CC[C@@H](F)CC1, C7H10F4:

Harmonic vibrations (cm^-1): 66, 79, 172, 186, 206, 269, 334, 385, 396, 396, 461, 499, 563, 575, 665, 717, 790, 830, 844, 908, 934, 951, 982, 1023, 1061, 1089, 1109, 1126, 1175, 1183, 1200, 1237, 1265, 1298, 1320, 1334, 1358, 1382, 1389, 1391, 1403, 1407, 1436, 1478, 1489, 1498, 1515, 3037, 3037, 3040, 3060, 3062, 3075, 3099, 3101, 3112, 3115
Zero-point energy: 443.3 kJ/mol
Entropy at 298.15 K (vibrations below 60 cm^-1 counted as 60): 407.0 J/(mol K)
Rotational constants (GHz): 2.144, 0.669, 0.624

FC(F)(F)[C@H]1CC[C@H](F)CC1, C7H10F4:

Harmonic vibrations (cm^-1): 71, 78, 162, 207, 222, 269, 314, 327, 401, 454, 460, 475, 536, 566, 577, 709, 806, 807, 871, 922, 925, 993, 994, 1046, 1078, 1085, 1125, 1132, 1169, 1188, 1219, 1245, 1278, 1287, 1308, 1331, 1346, 1352, 1369, 1386, 1414, 1416, 1433, 1493, 1500, 1508, 1517, 3033, 3039, 3040, 3046, 3049, 3055, 3103, 3107, 3109, 3112
Zero-point energy: 443.0 kJ/mol
Entropy at 298.15 K (vibrations below 60 cm^-1 counted as 60): 407.6 J/(mol K)
Rotational constants (GHz): 2.496, 0.586, 0.532

F[C@H]1CC[C@@H](F)CC1, C6H10F2:

Harmonic vibrations (cm^-1): 113, 194, 229, 331, 364, 396, 443, 496, 500, 700, 786, 841, 847, 929, 950, 980, 989, 1051, 1085, 1095, 1119, 1155, 1180, 1221, 1259, 1297, 1340, 1341, 1376, 1384, 1398, 1398, 1415, 1418, 1478, 1490, 1496, 1515, 3029, 3037, 3041, 3059, 3061, 3074, 3101, 3103, 3112, 3116
Zero-point energy: 408.7 kJ/mol
Entropy at 298.15 K (vibrations below 60 cm^-1 counted as 60): 348.4 J/(mol K)
Rotational constants (GHz): 3.435, 1.535, 1.319

F[C@H]1CC[C@H](F)CC1, C6H10F2:

Harmonic vibrations (cm^-1): 125, 172, 189, 349, 378, 382, 427, 534, 626, 720, 768, 811, 868, 889, 926, 973, 1006, 1041, 1049, 1059, 1140, 1140, 1187, 1199, 1238, 1310, 1362, 1371, 1375, 1379, 1394, 1411, 1415, 1419, 1474, 1483, 1487, 1496, 3054, 3055, 3055, 3055, 3078, 3079, 3102, 3104, 3109, 3112
Zero-point energy: 408.9 kJ/mol
Entropy at 298.15 K (vibrations below 60 cm^-1 counted as 60): 342.1 J/(mol K)
Rotational constants (GHz): 3.322, 1.724, 1.473

F[C@H]1CC[C@@H](S)CC1, C6H11FS:

Harmonic vibrations (cm^-1): 95, 190, 204, 217, 273, 332, 384, 414, 417, 499, 677, 735, 783, 837, 883, 913, 920, 945, 984, 1028, 1055, 1084, 1102, 1148, 1188, 1214, 1242, 1292, 1309, 1322, 1366, 1375, 1378, 1397, 1399, 1406, 1475, 1487, 1489, 1503, 2692, 3025, 3035, 3038, 3045, 3049, 3072, 3094, 3097, 3103, 3106
Zero-point energy: 426.6 kJ/mol
Entropy at 298.15 K (vibrations below 60 cm^-1 counted as 60): 368.7 J/(mol K)
Rotational constants (GHz): 3.318, 1.036, 0.941